**Isomers (computed, gas phase, 298.15 K)**

**C10H18O2Si (±1 kJ/mol)**

| isomer | relative enthalpy (kJ/mol) |
| --- | --- |
| C=C(CO/C=C\C(C)=O)[Si](C)(C)C | 6.5 |
| C=C(CO/C=C/C(C)=O)[Si](C)(C)C | 0.0 |

**C16H31N2P (±1.2 kJ/mol)**

| isomer | relative enthalpy (kJ/mol) |
| --- | --- |
| CP(C)[C@@H]1C[C@]23[C@@H](CCNN[C@@H]12)CC[C@@H]3C(C)(C)C | 95.5 |
| CP(C)[C@@H]1C[C@@]23[C@@H](CCNN[C@H]12)CC[C@@H]3C(C)(C)C | 61.9 |
| CP(C)[C@@H]1C[C@]23[C@@H](CCNN[C@H]12)CC[C@@H]3C(C)(C)C | 10.4 |
| CP(C)[C@@H]1C[C@@]23[C@@H](CCNN[C@@H]12)CC[C@H]3C(C)(C)C | 0.0 |

**C5H9F2NS (±1.7 kJ/mol)**

| isomer | relative enthalpy (kJ/mol) |
| --- | --- |
| C/N=C(\CSC)C(F)F | 56.2 |
| FC(F)[C@@H]1NCCCS1 | 0.0 |

**C15H14N2S (±3 kJ/mol)**

| isomer | relative enthalpy (kJ/mol) |
| --- | --- |
| c1ccc2c(CCCc3cncs3)nccc2c1 | 10.0 |
| c1ccc2c(CCCc3nccs3)ccnc2c1 | 0.0 |

**C13H20N4O (±1.2 kJ/mol)**

| isomer | relative enthalpy (kJ/mol) |
| --- | --- |
| c1n[nH]nc1O[C@@H]1CC[C@H]2CCN[C@@H]3CC[C@@]23C1 | 128.6 |
| c1n[nH]nc1O[C@@H]1CC[C@@H]2CCN[C@@H]3CC[C@@]23C1 | 40.4 |
| c1n[nH]nc1O[C@@H]1CC[C@@H]2CCN[C@@H]3CC[C@]23C1 | 8.4 |
| c1n[nH]nc1O[C@@H]1CC[C@@H]2CCN[C@H]3CC[C@@]23C1 | 0.0 |

**C17H28NO3PS (±1.4 kJ/mol)**

| isomer | relative enthalpy (kJ/mol) |
| --- | --- |
| CC(C)[C@]1([C@@H](O)c2cccc(S(N)(=O)=O)c2)C[C@@](C)(P(C)C)C1 | 0.1 |
| CC(C)[C@]1([C@@H](O)c2cccc(S(N)(=O)=O)c2)C[C@](C)(P(C)C)C1 | 0.0 |

**C11H22O2Si (±1 kJ/mol)**

| isomer | relative enthalpy (kJ/mol) |
| --- | --- |
| CC(C)(C)/C=C\C(=O)OC[Si](C)(C)C | 21.1 |
| CC(C)(C)/C=C/C(=O)OC[Si](C)(C)C | 0.0 |

**C15H21N (±1.1 kJ/mol)**

| isomer | relative enthalpy (kJ/mol) |
| --- | --- |
| CC(C)(C)[C@@H]1C[C@@H]1/C=C\c1ccc(N)cc1 | 15.0 |
| CC(C)(C)[C@@H]1C[C@@H]1/C=C/c1ccc(N)cc1 | 13.2 |
| CC(C)(C)[C@@H]1C[C@H]1/C=C\c1ccc(N)cc1 | 5.1 |
| CC(C)(C)[C@@H]1C[C@H]1/C=C/c1ccc(N)cc1 | 0.0 |